# Reaction enthalpies from bond strengths (computed, gas phase, 298.15 K, bond dissociation enthalpies in kcal/mol, ±0.5 kcal/mol)

C#CCCN(C)[N+](=O)[O-] + hydrogen fluoride, F -> fluoromethane, CF + C#CCCN[N+](=O)[O-]: ΔH 9.3 kcal/mol
  broken: C-N in C#CCCN(C)[N+](=O)[O-] 85.2, F-H in hydrogen fluoride, F 136.3
  formed: C-F in fluoromethane, CF 110.3, N-H in C#CCCN[N+](=O)[O-] 101.9

CN=CCC(C)=O + chloromethane, CCl -> CN=CC(C)C(C)=O + hydrogen chloride, Cl: ΔH -9.2 kcal/mol
  broken: C-H in CN=CCC(C)=O 88.6, C-Cl in chloromethane, CCl 83.6
  formed: C-C in CN=CC(C)C(C)=O 78.4, H-Cl in hydrogen chloride, Cl 103.0